Conformers (calculated, gas phase, atoms numbered as in the SMILES, hydrogens last, from a machine-learned potential, ±0.4 kJ/mol)

**C[C@H]1CC[C@@H](c2ccncc2)CC1**

conformer: shape | energy above the lowest (kJ/mol)
1: C4-C5-C6-C7 176°; C1 on C2 equatorial; C6 on C5 axial | 0.0
2: C4-C5-C6-C7 64°; C1 on C2 equatorial; C6 on C5 axial | 6.4
3: C4-C5-C6-C7 70° | 16.4
4: C4-C5-C6-C7 -99° | 19.4
5: C4-C5-C6-C7 -126° | 19.7

**C[C@H]1CC[C@H](c2ccncc2)CC1**

1: C4-C5-C6-C7 118°; C1 on C2 equatorial; C6 on C5 equatorial | 0.0
2: C4-C5-C6-C7 -57° | 29.9
3: C4-C5-C6-C7 120° | 32.6

**CC[C@H]1CC[C@@H](B(O)O)CC1**

1: C1-C2-C3-C4 -63°; C5-C6-B7-O8 153°; C6-B7-O8-H23 -4°; C6-B7-O9-H24 -177°; C2 on C3 equatorial; B7 on C6 axial | 0.0
2: C1-C2-C3-C4 62°; C5-C6-B7-O8 110°; C6-B7-O8-H23 -179°; C6-B7-O9-H24 177°; C2 on C3 axial; B7 on C6 equatorial | 15.2
3: C1-C2-C3-C4 62°; C5-C6-B7-O8 44°; C6-B7-O8-H23 178°; C6-B7-O9-H24 -177°; C2 on C3 axial; B7 on C6 equatorial | 15.5
4: C1-C2-C3-C4 60°; C5-C6-B7-O8 72°; C6-B7-O8-H23 -178°; C6-B7-O9-H24 178°; C2 on C3 axial; B7 on C6 equatorial | 15.6
5: C1-C2-C3-C4 60°; C5-C6-B7-O8 -164°; C6-B7-O8-H23 -177°; C6-B7-O9-H24 178° | 32.5

**CC[C@H]1CC[C@H](B(O)O)CC1**

1: C1-C2-C3-C4 62°; C5-C6-B7-O8 1°; C6-B7-O8-H23 0°; C6-B7-O9-H24 180°; C2 on C3 equatorial; B7 on C6 equatorial | 0.0
2: C1-C2-C3-C4 62°; C5-C6-B7-O8 -12°; C6-B7-O8-H23 -179°; C6-B7-O9-H24 -1°; C2 on C3 equatorial; B7 on C6 equatorial | 2.0
3: C1-C2-C3-C4 -63°; C5-C6-B7-O8 -177°; C6-B7-O8-H23 -180°; C6-B7-O9-H24 -1°; C2 on C3 equatorial; B7 on C6 equatorial | 3.4

**CC[C@H]1CC[C@@H](Br)CC1**

1: C1-C2-C3-C4 63°; C2 on C3 equatorial; Br7 on C6 axial | 0.0
2: C1-C2-C3-C4 62°; C2 on C3 axial; Br7 on C6 equatorial | 5.1
3: C1-C2-C3-C4 -65°; C2 on C3 axial; Br7 on C6 equatorial | 21.6
4: C1-C2-C3-C4 178° | 24.7
5: C1-C2-C3-C4 72° | 25.5

**CC[C@H]1CC[C@@H](C(=O)O)CC1**

1: C1-C2-C3-C4 62°; C5-C6-C7-O8 14°; C6-C7-O9-H23 -178°; C2 on C3 axial; C7 on C6 equatorial | 0.0
2: C1-C2-C3-C4 -65°; C5-C6-C7-O8 107°; C6-C7-O9-H23 178°; C2 on C3 axial; C7 on C6 equatorial | 16.3
3: C1-C2-C3-C4 179°; C5-C6-C7-O8 109°; C6-C7-O9-H23 177° | 16.9
4: C1-C2-C3-C4 178°; C5-C6-C7-O8 24°; C6-C7-O9-H23 -177° | 17.1
5: C1-C2-C3-C4 72°; C5-C6-C7-O8 109°; C6-C7-O9-H23 178° | 17.7